## Calculated bond dissociation enthalpies of (4-aminophenyl)cyclopentane, Nc1ccc(C2CCCC2)cc1 (isolated molecules, 298.15 K, machine-learned potential, ±0.02 eV)

| bond | radicals formed | bond dissociation enthalpy (eV) |
| --- | --- | --- |
| C-N | amino radical, [NH2] + [c]1ccc(C2CCCC2)cc1 | 4.494 |
| C-C | Nc1cc[c]cc1 + [CH]1CCCC1 | 4.312 |
| N-H | [NH]c1ccc(C2CCCC2)cc1 + hydrogen atom, [H] | 3.884 |
| C-H | Nc1[c]cc(C2CCCC2)cc1 + hydrogen atom, [H] | 4.888 |
| C-H | Nc1c[c]c(C2CCCC2)cc1 + hydrogen atom, [H] | 4.836 |
| C-H | Nc1ccc([C]2CCCC2)cc1 + hydrogen atom, [H] | 3.571 |
| C-H | Nc1ccc(C2[CH]CCC2)cc1 + hydrogen atom, [H] | 4.157 |
| C-H | Nc1ccc(C2C[CH]CC2)cc1 + hydrogen atom, [H] | 4.160 |